Vibrations of C=C(/C=C\C)CN, C6H11N (calculated, isolated molecules, harmonic):

Vibrational wavenumbers, cm⁻¹: 45, 98, 154, 201, 228, 261, 343, 398, 411, 581, 629, 734, 777, 832, 888, 920, 927, 952, 989, 998, 1066, 1105, 1112, 1158, 1268, 1285, 1363, 1389, 1405, 1443, 1460, 1492, 1496, 1500, 1667, 1683, 1697, 3034, 3040, 3091, 3097, 3125, 3135, 3142, 3158, 3233, 3490, 3573
Zero-point energy: 100.2 kcal/mol
Entropy at 298.15 K (vibrations below 60 cm^-1 counted as 60): 374.8 J/(mol K)
Rotational constants (GHz): 3.898, 1.720, 1.486